**Heats of reaction (computed, gas phase, 298.15 K, machine-learned potential, ±0.03 eV)**

| reaction | type | heat of reaction (eV) | Gibbs energy of reaction (eV) |
| --- | --- | --- | --- |
| CCC(C#N)CCCO + methane (C) → CCC(C#N)CC + ethanol (CCO) | exchange of groups with methane | 0.128 | 0.018 |
| CCC(C#N)CCCO + chlorine (ClCl) → N#CC(CCCl)CCCO + hydrogen chloride (Cl) | chlorination of a saturated carbon | -1.217 | -1.170 |
| CCC(C#N)CCCO + water (O) → CCC(CCCO)C(N)=O | addition of water to the C≡N bond | -0.693 | -0.165 |
| CCC(C#N)CCCO + chlorine (ClCl) → CCC(C#N)CCC(O)Cl + hydrogen chloride (Cl) | chlorination of a saturated carbon | -1.481 | -1.465 |